Tautomeric equilibria (computed, gas phase, 298.15 K, ±2 kJ/mol):

| tautomer A | tautomer B | ΔH (A to B) (kJ/mol) | ΔG (A to B) (kJ/mol) |
| --- | --- | --- | --- |
| C#Cc1c[nH]c(OC(C)=O)n1 | C#Cc1cnc(OC(C)=O)[nH]1 | -3 | -3 |
| C#Cc1c[nH]c(OC(C)=O)n1 | C#Cc1cnc(OC(=C)O)[nH]1 | 92 | 95 |
| C#Cc1c[nH]c(OC(C)=O)n1 | C#Cc1c[nH]c(OC(=C)O)n1 | 95 | 97 |
| C=CC(SC=CCC(C)=O)C(N)=O | C=CC(SC=CCC(=C)O)=C(N)O | 108 | 107 |
| C=CC(SC=CCC(C)=O)C(N)=O | C=CC(SC=CCC(=C)O)C(N)=O | 50 | 52 |
| C=CC(SC=CCC(C)=O)C(N)=O | C=CC(SC=CCC(C)=O)=C(N)O | 58 | 62 |
| C=CC(SC=CCC(C)=O)C(N)=O | C=CC(SC=CC=C(C)O)C(N)=O | 25 | 27 |
| CP(C)CC(=O)Br | CP(C)C=C(O)Br | 72 | 71 |